## Computed enthalpies of isomers (isolated molecules, 298.15 K)

### C8H15FO2S (±0.9 kJ/mol)

isomer	ΔH relative to the lowest isomer listed (kJ/mol)
C[C@@H]1C[C@@H](F)C[C@H](S(C)(=O)=O)C1	0
C[C@@H]1C[C@H](F)C[C@H](S(C)(=O)=O)C1	4
C[C@@H]1C[C@H](F)C[C@@H](S(C)(=O)=O)C1	8
C[C@@H]1C[C@@H](F)C[C@@H](S(C)(=O)=O)C1	12

### C14H17ClO (±1.1 kJ/mol)

isomer	ΔH relative to the lowest isomer listed (kJ/mol)
C=C[C@@H](CCl)C[C@H](C=C)Oc1ccccc1	0
C=C[C@@H](CCl)C[C@@H](C=C)Oc1ccccc1	7

### C16H22N4O2 (±4 kJ/mol)

isomer	ΔH relative to the lowest isomer listed (kJ/mol)
NC(=O)[C@@H]1CC[C@@H](N(N)CCO)Cc2ccc3c[nH]cc3c21	0
NC(=O)[C@@]1(Cc2ccncn2)CCC[C@@]2(/C=N/O)CCC[C@H]21	12
C#C[C@@H](O)[C@H](n1nc(C(N)=O)nc1C#CC(C)C)C(C)(C)C	201
C[C@@H]1[C@@H](/C=N\[C@@H]2CC[C@@H]3c4nonc4[C@@H]3CC2)C[C@@H]1/C=N/O	596